Electron affinities of radicals (calculated, gas phase, 298.15 K, from a machine-learned potential, ±2 kJ/mol)

| radical | anion | electron affinity (kJ/mol) |
| --- | --- | --- |
| [CH2]S(=O)(=O)OC=CC#N | [CH2-]S(=O)(=O)OC=CC#N | 323.5 |
| [CH2]C(=O)OCC=NCC(N)=O | [CH2-]C(=O)OCC=NCC(N)=O | 238.5 |
| CC(=O)OCC=N[CH]C(N)=O | CC(=O)OCC=N[CH-]C(N)=O | 195.7 |
| CC(=O)OCC=NCC([NH])=O | CC(=O)OCC=NCC([NH-])=O | 302.1 |
| [C]#CCc1cccc([Si](C)(C)C)c1 | [C-]#CCc1cccc([Si](C)(C)C)c1 | 302.2 |
| O=C([N]c1cncnc1)c1cccc2c1NCCC2 | O=C([N-]c1cncnc1)c1cccc2c1NCCC2 | 318.6 |
| O=C(Nc1cncnc1)c1cccc2c1[N]CCC2 | O=C(Nc1cncnc1)c1cccc2c1[N-]CCC2 | 256.3 |
| [CH2]S(=O)(=O)C(=C)COC=C | C=COCC(=C)S([CH2-])(=O)=O | 239.2 |
| [CH2]S(=O)(=O)CC(Cl)C(=C)C | C=C(C)C(Cl)CS([CH2-])(=O)=O | 247.0 |